Electron affinities of radicals, computed (isolated molecules, 298.15 K, ±2 kJ/mol)

radical                                   anion                                      electron affinity (kJ/mol)
C1=Cc2cnccc2[N]1                          c1cc2[n-]ccc2cn1                           267.2
C1=Nc2nnccc2[N]1                          c1cc2[n-]cnc2nn1                           384.0
C1=N[N]c2ccncc21                          c1cc2[n-]ncc2cn1                           309.8
c1cc2c(nn1)N=N[N]2                        c1cc2[n-]nnc2nn1                           418.7
C1=CC2=C([N]1)C(CNc1ccc3c(c1)OCCC3)OCC2   c1cc2c([n-]1)C(CNc1ccc3c(c1)OCCC3)OCC2     247.7
c1cc2c([nH]1)C(C[N]c1ccc3c(c1)OCCC3)OCC2  c1cc2c([nH]1)C(C[N-]c1ccc3c(c1)OCCC3)OCC2  199.9
C1=CC2=C(CCCC2)[N]1                       c1cc2c([n-]1)CCCC2                         188.7
C1=CC2=C(CCCN2)[N]1                       c1cc2c([n-]1)CCCN2                         146.4
c1cc2c([nH]1)CCC[N]2                      c1cc2c([nH]1)CCC[N-]2                      65.1
C1=CC2=C(CCCO2)[N]1                       c1cc2c([n-]1)CCCO2                         176.0
C1=CC2=C(CCCS2)[N]1                       c1cc2c([n-]1)CCCS2                         196.6
C1=CC2=C(CCN2)[N]1                        c1cc2c([n-]1)CCN2                          143.6
c1cc2c([nH]1)CC[N]2                       c1cc2c([nH]1)CC[N-]2                       62.2